## Electron affinities of radicals (calculated, isolated molecules, 298.15 K, machine-learned potential, ±2 kJ/mol)

radical	anion	electron affinity (kJ/mol)
CC#CCN(C=O)C[S]	CC#CCN(C=O)C[S-]	255